Geometry (calculated, isolated molecules, Å, at the energy minimum)

ClC/N=C/C=C\c1ccncc1, C9H9ClN2

Rotational constants (GHz): 1.399, 0.417, 0.339

21
ClC/N=C/C=C\c1ccncc1 C9H9ClN2
Cl -0.54 3.66 0.51
C 1.15 3.51 1.13
N 1.76 2.23 1.07
C 1.16 1.23 0.57
C 1.85 -0.05 0.50
C 1.30 -1.20 0.06
C -0.10 -1.42 -0.34
C -0.39 -2.20 -1.46
C -1.71 -2.39 -1.83
N -2.75 -1.88 -1.16
C -2.47 -1.16 -0.08
C -1.18 -0.90 0.37
H 1.11 3.84 2.17
H 1.74 4.22 0.56
H 0.15 1.31 0.17
H 2.89 -0.04 0.78
H 1.95 -2.06 -0.04
H 0.40 -2.64 -2.04
H -1.95 -2.98 -2.70
H -3.32 -0.76 0.47
H -1.03 -0.33 1.28

ClC/N=C\C=C/c1ccncc1, C9H9ClN2

Rotational constants (GHz): 2.237, 0.334, 0.324

21
ClC/N=C\C=C/c1ccncc1 C9H9ClN2
Cl -1.00 2.17 -3.38
C -1.44 0.44 -3.57
N -0.53 -0.45 -2.90
C -0.47 -0.41 -1.62
C -1.26 0.41 -0.71
C -1.00 0.56 0.60
C 0.18 0.06 1.32
C 1.47 0.11 0.78
C 2.53 -0.39 1.52
N 2.41 -0.91 2.74
C 1.18 -0.93 3.26
C 0.05 -0.46 2.60
H -2.46 0.34 -3.21
H -1.40 0.25 -4.64
H 0.22 -1.11 -1.16
H -2.15 0.89 -1.10
H -1.72 1.10 1.21
H 1.65 0.55 -0.19
H 3.54 -0.36 1.11
H 1.09 -1.35 4.25
H -0.91 -0.51 3.08

O=C(Nc1ccccn1)[C@@H]1CCCC[C@@H]2CC[C@H]21, C15H20N2O

Rotational constants (GHz): 0.937, 0.218, 0.188

38
O=C(Nc1ccccn1)[C@@H]1CCCC[C@@H]2CC[C@H]21 C15H20N2O
O 0.37 2.19 0.11
C 0.24 1.10 0.62
N -0.78 0.78 1.48
C -1.87 1.55 1.89
C -2.04 2.89 1.53
C -3.17 3.54 2.01
C -4.07 2.85 2.81
C -3.80 1.52 3.11
N -2.72 0.88 2.66
C 1.16 -0.08 0.34
C 2.44 0.39 -0.37
C 2.37 0.49 -1.90
C 2.72 -0.81 -2.65
C 1.66 -1.91 -2.59
C 1.21 -2.22 -1.18
C 0.02 -3.18 -0.93
C -0.43 -2.24 0.21
C 0.40 -1.12 -0.47
H -0.82 -0.17 1.84
H -1.31 3.38 0.90
H -3.34 4.57 1.75
H -4.96 3.32 3.20
H -4.47 0.94 3.73
H 1.44 -0.52 1.30
H 2.72 1.36 0.04
H 3.25 -0.31 -0.11
H 1.39 0.85 -2.21
H 3.08 1.25 -2.22
H 3.66 -1.20 -2.23
H 2.92 -0.57 -3.69
H 2.05 -2.81 -3.08
H 0.78 -1.60 -3.17
H 2.06 -2.52 -0.56
H 0.25 -4.21 -0.68
H -0.68 -3.16 -1.76
H 0.01 -2.53 1.16
H -1.50 -2.07 0.34
H -0.22 -0.63 -1.22

C#CC/C=N/N, C4H6N2

Rotational constants (GHz): 14.017, 1.559, 1.465

12
C#CC/C=N/N C4H6N2
C -0.76 0.98 -2.68
C -0.89 0.83 -1.50
C -1.04 0.62 -0.06
C -0.05 -0.39 0.46
N 0.69 -0.10 1.45
N 1.52 -1.10 1.92
H -0.64 1.13 -3.73
H -0.90 1.55 0.49
H -2.06 0.27 0.15
H -0.01 -1.36 -0.04
H 1.81 -1.75 1.20
H 2.33 -0.67 2.35

CC[C@@](O)(CO)c1cc2c(cc1OC(F)(F)F)CCC2, C14H17F3O3

Rotational constants (GHz): 0.404, 0.296, 0.213

37
CC[C@@](O)(CO)c1cc2c(cc1OC(F)(F)F)CCC2 C14H17F3O3
C 2.69 0.88 -1.53
C 2.08 1.97 -0.67
C 1.43 1.45 0.61
O 2.47 0.89 1.38
C 0.83 2.59 1.42
O 0.46 2.14 2.72
C 0.36 0.38 0.33
C 0.54 -0.92 0.82
C -0.43 -1.90 0.62
C -1.59 -1.60 -0.08
C -1.80 -0.33 -0.59
C -0.82 0.63 -0.38
O -1.03 1.94 -0.85
C -1.24 2.11 -2.17
F -1.06 3.40 -2.43
F -0.40 1.41 -2.92
F -2.48 1.79 -2.55
C -2.47 -2.83 -0.19
C -1.90 -3.74 0.91
C -0.42 -3.34 1.03
H 3.19 1.31 -2.39
H 1.92 0.19 -1.90
H 3.41 0.30 -0.96
H 2.86 2.67 -0.35
H 1.35 2.55 -1.24
H 2.17 0.93 2.30
H 1.61 3.34 1.58
H -0.01 3.05 0.91
H -0.32 1.59 2.63
H 1.45 -1.14 1.36
H -2.70 -0.07 -1.12
H -2.35 -3.28 -1.17
H -3.53 -2.61 -0.05
H -2.04 -4.80 0.70
H -2.40 -3.52 1.85
H -0.02 -3.50 2.04
H 0.20 -3.93 0.34

CC(=O)COC(=O)Cc1ccco1, C9H10O4

Rotational constants (GHz): 1.342, 0.552, 0.463

23
CC(=O)COC(=O)Cc1ccco1 C9H10O4
C 1.49 1.38 0.12
C 2.57 0.55 0.75
O 3.72 0.92 0.86
C 2.22 -0.83 1.30
O 0.84 -1.17 1.15
C 0.49 -1.65 -0.06
O 1.27 -1.86 -0.95
C -1.01 -1.82 -0.15
C -1.65 -0.50 -0.43
C -1.96 0.15 -1.58
C -2.49 1.42 -1.19
C -2.45 1.44 0.17
O -1.94 0.28 0.65
H 0.63 1.45 0.79
H 1.14 0.90 -0.79
H 1.89 2.36 -0.11
H 2.42 -0.83 2.37
H 2.85 -1.57 0.81
H -1.21 -2.50 -0.98
H -1.39 -2.23 0.78
H -1.83 -0.24 -2.57
H -2.85 2.20 -1.83
H -2.75 2.16 0.90